## Isomers (computed, gas phase, 298.15 K)

### C13H22N6O3S (±1 kcal/mol)

isomer: ΔH relative to the lowest isomer listed (kcal/mol)
NS(=O)(=O)[C@@H]1C[C@@H]2NCCC[C@H]2CCN1[C@@H](O)c1ccnnn1: 24.6
NC[C@@]12C[C@@H](CO)C[C@@H](S(N)(=O)=O)[C@]1(NN)Cc1ncncc12: 0.0

### C6H10O5S (±0.5 kcal/mol)

C=C[C@@H](O)OC(=O)CS(C)(=O)=O: 10.2
CC(=O)COC(=O)CS(C)(=O)=O: 0.5
C[S@@](=O)[C@@H](O)C(=O)CCC(=O)O: 0.0

### C13H15N3O3S (±0.9 kcal/mol)

CCO[C@@]1(CC(=O)c2cc3scnc3cn2)CNOC1: 64.1
CN(C)c1cccc2c(C(N)=O)cc(S(N)(=O)=O)cc12: 6.7
CCOc1cc(Sc2cnnc(C=O)c2CC)[nH]c1O: 63.5
O=S(=O)(c1cc([C@@H](O)c2cn[nH]c2)ccn1)C1CCC1: 59.3
O=S(=O)(N[C@@H]1CCCOC1)c1cc2ccncc2cn1: 29.5
Cc1cc(NC(=O)N(C=O)C2CC2)cc(SC(N)=O)c1: 0.0
CCOCCOc1nc(CC(=O)c2cccnn2)cs1: 60.3
NS(=O)(=O)[C@@H](NCc1cccc(O)c1)c1ccncc1: 23.0

### C9H14O (±0.2 kcal/mol)

C=C(C)[C@@H]1CC[C@@H](C=O)C1: 0.2
C=C(C)[C@@H]1CC[C@H](C=O)C1: 0.0

### C15H18O3S3 (±0.3 kcal/mol)

C=C[C@@](O)(c1ccc2c(c1)CCS2)S(=O)(=O)[C@@H]1CCSC1: 0.0
C=C[C@@](O)(c1ccc2c(c1)CCS2)S(=O)(=O)[C@H]1CCSC1: 0.2

### C12H11F3N2O (±0.3 kcal/mol)

CN(/C=C/c1ccc(C#N)cc1)COC(F)(F)F: 0.0
CN(/C=C\c1ccc(C#N)cc1)COC(F)(F)F: 4.6

### C4H4O4S (±0.19 kcal/mol)

C#C/C=C/OS(=O)(=O)O: 0.3
C#C/C=C\OS(=O)(=O)O: 0.0

### C10H18O2 (±0.2 kcal/mol)

C1CC[C@@H]2COCC[C@H]2COC1: 0.0
C1CC[C@@H]2COCC[C@@H]2COC1: 1.6